**Computed tautomeric equilibria (isolated molecules, 298.15 K, ±2 kJ/mol)**

tautomer A	tautomer B	ΔH (A to B) (kJ/mol)	ΔG (A to B) (kJ/mol)
NC(O)=C(O)COP(=O)(O)O	NC(=O)C(O)COP(=O)(O)O	-90	-92
NC(O)C(=O)COP(=O)(O)O	NC(=O)C(O)COP(=O)(O)O	-74	-72
NC(O)C(O)=COP(=O)(O)O	NC(=O)C(O)COP(=O)(O)O	-132	-126
N=C(O)C(O)COP(=O)(O)O	NC(=O)C(O)COP(=O)(O)O	-51	-53